Bond lengths and angles of N#CC=C=CCC#N, calculated (isolated molecules, atoms numbered as in the SMILES, hydrogens last)

bond   length (Å)
N1#C2  1.158
C2-C3  1.431
C3=C4  1.313
C4=C5  1.302
C5-C6  1.510
C6-C7  1.465
C7#N8  1.156

angle     value (degrees)
N1-C2-C3  178.9
C2-C3-C4  121.6
C3-C4-C5  179.6
C4-C5-C6  122.8
C5-C6-C7  111.0
C6-C7-N8  178.8